# Effects of one substituent (computed, gas phase, 298.15 K, ±0.6 kcal/mol)

## Bond dissociation enthalpy

substituent	molecule	product	bond dissociation enthalpy (kcal/mol)
tert-butyl	CC(=O)N1CCOC(C(C)(C)C)C1	CC(=O)N1[CH]COC(C(C)(C)C)C1 + [H]	93.0
cyclopropyl	CC(=O)N1CCOC(C2CC2)C1	CC(=O)N1[CH]COC(C2CC2)C1 + [H]	93.4
dimethylamino	CC(=O)N1CCOC(N(C)C)C1	CC(=O)N1[CH]COC(N(C)C)C1 + [H]	94.3
carboxy	CC(=O)N1CCOC(C(=O)O)C1	CC(=O)N1[CH]COC(C(=O)O)C1 + [H]	94.5
methoxy	COC1CN(C(C)=O)CCO1	COC1CN(C(C)=O)[CH]CO1 + [H]	94.5

## Loss of water

substituent	molecule	product	reaction enthalpy (kcal/mol)
4-cyanophenyl	N#Cc1ccc(C(CO)OP(=O)(O)O)cc1	C=C(OP(=O)(O)O)c1ccc(C#N)cc1 + O	9.8
cyano	N#CC(CO)OP(=O)(O)O	C=C(C#N)OP(=O)(O)O + O	10.5
dimethylphosphino	CP(C)C(CO)OP(=O)(O)O	C=C(OP(=O)(O)O)P(C)C + O	11.8
ethyl	CCC(CO)OP(=O)(O)O	C=C(CC)OP(=O)(O)O + O	12.5
H	O=P(O)(O)OCCO	C=COP(=O)(O)O + O	12.8

## Proton affinity

substituent	molecule	product	proton affinity (kcal/mol)
carboxy	CC(=O)Oc1ncccc1C(=O)O	CC(=O)Oc1[nH+]cccc1C(=O)O	219.0
mercapto	CC(=O)Oc1ncccc1S	CC(=O)Oc1[nH+]cccc1S	223.6
phenyl	CC(=O)Oc1ncccc1-c1ccccc1	CC(=O)Oc1[nH+]cccc1-c1ccccc1	226.7
cyclopropyl	CC(=O)Oc1ncccc1C1CC1	CC(=O)Oc1[nH+]cccc1C1CC1	227.4
ethyl	CCc1cccnc1OC(C)=O	CCc1ccc[nH+]c1OC(C)=O	227.6